Bond dissociation enthalpy by substituent (calculated, isolated molecules, 298.15 K, ±0.4 kcal/mol)

substituent: molecule, product, bond dissociation enthalpy (kcal/mol)
chloro: ClCCCCCBr, [CH2]CCCCl + [CH2]Br, 89.6
cyano: N#CCCCCCBr, [CH2]CCCC#N + [CH2]Br, 89.6
ethynyl: C#CCCCCCBr, C#CCCC[CH2] + [CH2]Br, 89.7
bromo: BrCCCCCBr, [CH2]Br + [CH2]CCCBr, 89.7
trifluoromethyl: FC(F)(F)CCCCCBr, [CH2]CCCC(F)(F)F + [CH2]Br, 89.7
mercapto: SCCCCCBr, [CH2]CCCS + [CH2]Br, 89.7
cyclopropyl: BrCCCCCC1CC1, [CH2]Br + [CH2]CCCC1CC1, 89.8
methoxy: COCCCCCBr, [CH2]CCCOC + [CH2]Br, 89.8
H: CCCCCBr, [CH2]CCC + [CH2]Br, 89.8
nitro: O=[N+]([O-])CCCCCBr, [CH2]CCC[N+](=O)[O-] + [CH2]Br, 89.8
methyl: CCCCCCBr, [CH2]CCCC + [CH2]Br, 89.8
amino: NCCCCCBr, [CH2]CCCN + [CH2]Br, 89.8
methylthio: CSCCCCCBr, [CH2]CCCSC + [CH2]Br, 89.8
isopropyl: CC(C)CCCCCBr, [CH2]CCCC(C)C + [CH2]Br, 89.9
fluoro: FCCCCCBr, [CH2]CCCF + [CH2]Br, 89.9
vinyl: C=CCCCCCBr, [CH2]CCCC=C + [CH2]Br, 89.9
phenyl: BrCCCCCc1ccccc1, [CH2]Br + [CH2]CCCc1ccccc1, 89.9
ethyl: CCCCCCCBr, [CH2]CCCCC + [CH2]Br, 89.9
methoxycarbonyl: COC(=O)CCCCCBr, [CH2]CCCC(=O)OC + [CH2]Br, 89.9
tert-butyl: CC(C)(C)CCCCCBr, [CH2]CCCC(C)(C)C + [CH2]Br, 89.9
dimethylamino: CN(C)CCCCCBr, [CH2]CCCN(C)C + [CH2]Br, 90.0
aminomethyl: NCCCCCCBr, [CH2]CCCCN + [CH2]Br, 90.0
formyl: O=CCCCCCBr, [CH2]CCCC=O + [CH2]Br, 90.0
methylsulfonyl: CS(=O)(=O)CCCCCBr, [CH2]CCCS(C)(=O)=O + [CH2]Br, 90.0
carboxy: O=C(O)CCCCCBr, [CH2]CCCC(=O)O + [CH2]Br, 90.1
acetyl: CC(=O)CCCCCBr, [CH2]CCCC(C)=O + [CH2]Br, 90.1
hydroxy: OCCCCCBr, [CH2]CCCO + [CH2]Br, 90.1
hydroxymethyl: OCCCCCCBr, [CH2]CCCCO + [CH2]Br, 90.2
acetoxy: CC(=O)OCCCCCBr, [CH2]CCCOC(C)=O + [CH2]Br, 90.2
benzyl: BrCCCCCCc1ccccc1, [CH2]Br + [CH2]CCCCc1ccccc1, 90.3
carbamoyl: NC(=O)CCCCCBr, [CH2]CCCC(N)=O + [CH2]Br, 90.4
acetamido: CC(=O)NCCCCCBr, [CH2]CCCNC(C)=O + [CH2]Br, 91.0